## Calculated tautomers (gas phase, 298.15 K, ±1.9 kJ/mol)

{"tautomer_a": "CC(=O)NNC(=O)N[Si](C)(C)C", "tautomer_b": "CC(=O)NNC(O)=N[Si](C)(C)C", "delta_h_a_to_b_kj_per_mol": 75.3, "delta_g_a_to_b_kj_per_mol": 76.2}
{"tautomer_a": "CC(=O)NNC(=O)N[Si](C)(C)C", "tautomer_b": "CC(O)=NN=C(O)N[Si](C)(C)C", "delta_h_a_to_b_kj_per_mol": 37.4, "delta_g_a_to_b_kj_per_mol": 40.0}
{"tautomer_a": "CC(=O)NNC(=O)N[Si](C)(C)C", "tautomer_b": "C=C(O)NNC(O)=N[Si](C)(C)C", "delta_h_a_to_b_kj_per_mol": 164.5, "delta_g_a_to_b_kj_per_mol": 168.0}
{"tautomer_a": "CC(=O)NNC(=O)N[Si](C)(C)C", "tautomer_b": "CC(=O)NN=C(O)N[Si](C)(C)C", "delta_h_a_to_b_kj_per_mol": 33.8, "delta_g_a_to_b_kj_per_mol": 36.9}
{"tautomer_a": "CC(=O)NNC(N)=O", "tautomer_b": "C=C(O)NN=C(N)O", "delta_h_a_to_b_kj_per_mol": 136.9, "delta_g_a_to_b_kj_per_mol": 140.6}
{"tautomer_a": "CC(=O)NNC(N)=O", "tautomer_b": "CC(O)=NN=C(N)O", "delta_h_a_to_b_kj_per_mol": 35.8, "delta_g_a_to_b_kj_per_mol": 39.8}
{"tautomer_a": "CC(=O)NNC(N)=O", "tautomer_b": "C=C(O)NNC(N)=O", "delta_h_a_to_b_kj_per_mol": 91.2, "delta_g_a_to_b_kj_per_mol": 92.1}
{"tautomer_a": "CC(=O)NNC(N)=O", "tautomer_b": "CC(=O)NNC(=N)O", "delta_h_a_to_b_kj_per_mol": 59.4, "delta_g_a_to_b_kj_per_mol": 59.0}